Bond dissociation enthalpies, calculated (gas phase, 298.15 K, some bonds left out, machine-learned potential, ±1.9 kJ/mol)

ONc1ccnnc1:

| bond | radicals formed | bond dissociation enthalpy (kJ/mol) |
| --- | --- | --- |
| N-O | hydroxyl radical, [OH] + [NH]c1ccnnc1 | 226 |
| C-N | [NH]O + [c]1ccnnc1 | 354 |
| O-H | [O]Nc1ccnnc1 + hydrogen atom, [H] | 310 |
| N-H | O[N]c1ccnnc1 + hydrogen atom, [H] | 321 |
| C-H | ONc1[c]cnnc1 + hydrogen atom, [H] | 470 |
| C-H | ONc1c[c]nnc1 + hydrogen atom, [H] | 455 |
| C-H | ONc1[c]nncc1 + hydrogen atom, [H] | 449 |

C[SiH2]CS:

| bond | radicals formed | bond dissociation enthalpy (kJ/mol) |
| --- | --- | --- |
| C-Si | methyl radical, [CH3] + [SiH2]CS | 378 |
| C-Si | C[SiH2] + [CH2]S | 344 |
| C-S | [CH2][SiH2]C + sulfanyl radical, [SH] | 304 |
| C-H | [CH2][SiH2]CS + hydrogen atom, [H] | 425 |
| Si-H | C[SiH]CS + hydrogen atom, [H] | 388 |
| C-H | C[SiH2][CH]S + hydrogen atom, [H] | 375 |
| S-H | C[SiH2]C[S] + hydrogen atom, [H] | 353 |

NC(C(=O)O)C(F)(F)F:

| bond | radicals formed | bond dissociation enthalpy (kJ/mol) |
| --- | --- | --- |
| C-N | amino radical, [NH2] + O=C(O)[CH]C(F)(F)F | 358 |
| C-C | N[CH]C(F)(F)F + O=[C]O | 338 |
| C-O | NC([C]=O)C(F)(F)F + hydroxyl radical, [OH] | 457 |
| C-C | N[CH]C(=O)O + F[C](F)F | 318 |
| C-F | NC([C](F)F)C(=O)O + fluorine atom, [F] | 529 |
| N-H | [NH]C(C(=O)O)C(F)(F)F + hydrogen atom, [H] | 436 |
| C-H | N[C](C(=O)O)C(F)(F)F + hydrogen atom, [H] | 340 |
| O-H | NC(C([O])=O)C(F)(F)F + hydrogen atom, [H] | 465 |

O=CCNC(=O)NCS:

| bond | radicals formed | bond dissociation enthalpy (kJ/mol) |
| --- | --- | --- |
| C-C | formyl radical, [CH]=O + [CH2]NC(=O)NCS | 327 |
| C-N | [CH2]C=O + [NH]C(=O)NCS | 357 |
| C-N | [NH]CC=O + O=[C]NCS | 406 |
| C-N | O=[C]NCC=O + [NH]CS | 400 |
| C-N | [NH]C(=O)NCC=O + [CH2]S | 363 |
| C-S | [CH2]NC(=O)NCC=O + sulfanyl radical, [SH] | 293 |
| C-H | O=[C]CNC(=O)NCS + hydrogen atom, [H] | 384 |
| C-H | O=C[CH]NC(=O)NCS + hydrogen atom, [H] | 331 |
| N-H | O=CC[N]C(=O)NCS + hydrogen atom, [H] | 440 |
| N-H | O=CCNC(=O)[N]CS + hydrogen atom, [H] | 429 |
| C-H | O=CCNC(=O)N[CH]S + hydrogen atom, [H] | 389 |
| S-H | O=CCNC(=O)NC[S] + hydrogen atom, [H] | 370 |

C=Cc1ccc(N)cc1:

| bond | radicals formed | bond dissociation enthalpy (kJ/mol) |
| --- | --- | --- |
| C-C | vinyl radical, [CH]=C + Nc1cc[c]cc1 | 489 |
| C-N | C=Cc1cc[c]cc1 + amino radical, [NH2] | 437 |
| C-H | [CH]=Cc1ccc(N)cc1 + hydrogen atom, [H] | 464 |
| C-H | C=[C]c1ccc(N)cc1 + hydrogen atom, [H] | 431 |
| C-H | C=Cc1[c]cc(N)cc1 + hydrogen atom, [H] | 469 |
| C-H | C=Cc1c[c]c(N)cc1 + hydrogen atom, [H] | 473 |
| N-H | C=Cc1ccc([NH])cc1 + hydrogen atom, [H] | 372 |

N=C=NCBr:

| bond | radicals formed | bond dissociation enthalpy (kJ/mol) |
| --- | --- | --- |
| C-N | [N]=C=N + [CH2]Br | 307 |
| C-Br | [CH2]N=C=N + bromine atom, [Br] | 263 |
| N-H | [N]=C=NCBr + hydrogen atom, [H] | 380 |
| C-H | N=C=N[CH]Br + hydrogen atom, [H] | 382 |

CS(=O)(=O)CC=C=O:

| bond | radicals formed | bond dissociation enthalpy (kJ/mol) |
| --- | --- | --- |
| C-S | methyl radical, [CH3] + O=C=CC[S](=O)=O | 301 |
| C-S | C[S](=O)=O + [CH2]C=C=O | 254 |
| C-C | [CH2]S(C)(=O)=O + [CH]=C=O | 398 |
| C-H | [CH2]S(=O)(=O)CC=C=O + hydrogen atom, [H] | 438 |
| C-H | CS(=O)(=O)[CH]C=C=O + hydrogen atom, [H] | 364 |
| C-H | CS(=O)(=O)C[C]=C=O + hydrogen atom, [H] | 434 |

O=CC1CCSCO1:

| bond | radicals formed | bond dissociation enthalpy (kJ/mol) |
| --- | --- | --- |
| C-H | O=[C]C1CCSCO1 + hydrogen atom, [H] | 380 |
| C-H | O=CC1[CH]CSCO1 + hydrogen atom, [H] | 420 |
| C-H | O=CC1C[CH]SCO1 + hydrogen atom, [H] | 393 |
| C-H | O=CC1CCS[CH]O1 + hydrogen atom, [H] | 388 |